A distorted molecule: calculated positions (nm), displacements from the relaxed shape (nm), forces (kJ/mol/nm, ±9) and work on the way back, half of force times distance (kJ/mol); atoms in the order of the SMILES, hydrogens last

N#C[C@@](N)(S)CO:

{"atoms": ["N", "C", "C", "N", "S", "C", "O", "H", "H", "H", "H", "H", "H"],
 "positions": [[-0.0783, -0.1372, 0.2186], [-0.0522, -0.0872, 0.1177], [-0.06, -0.0108, -0.0159], [0.0134, -0.0912, -0.1254], [-0.2043, 0.048, -0.0558], [0.0649, 0.0879, 0.0242], [0.162, 0.0493, 0.0592], [0.1149, -0.12, -0.0747], [-0.0401, -0.1848, -0.1421], [-0.1651, 0.0945, -0.1833], [0.0603, 0.1628, -0.0793], [-0.0014, 0.1636, 0.1099], [0.1713, 0.024, 0.1509]],
 "displacements": [[0.0016, 0.0074, 0.0028], [0.0164, 0.0001, 0.0017], [-0.0158, 0.0032, -0.0054], [-0.0007, 0.0044, -0.0109], [0.0018, -0.0023, 0.0079], [0.0128, -0.0135, 0.0038], [-0.016, -0.0034, -0.002], [0.0068, 0.0021, 0.0124], [0.0005, -0.0056, -0.0119], [-0.0062, 0.0038, -0.001], [-0.0074, 0.0066, -0.007], [-0.0084, -0.0037, 0.0154], [-0.0004, -0.0004, -0.0019]],
 "forces": [[558.0, -277.0, 649.0], [-2388.0, 400.0, -1867.0], [8597.0, -3863.0, 2038.0], [854.0, -2296.0, 1932.0], [-4068.0, 2304.0, -2271.0], [-22936.0, 12981.0, -7338.0], [19480.0, -8020.0, 6106.0], [-3392.0, 660.0, -1866.0], [1284.0, 1931.0, 484.0], [-258.0, -489.0, 1391.0], [712.0, -1738.0, 2367.0], [1535.0, -1422.0, -1910.0], [23.0, -169.0, 286.0]],
 "work": [[-0.3], [21.1], [79.6], [15.9], [15.3], [248.4], [148.3], [22.4], [8.0], [0.8], [16.7], [18.5], [0.2]]}

Sum of the work: 594.9 kJ/mol. Energy above the relaxed shape: 512.3 kJ/mol